Heats of reaction, calculated (gas phase, 298.15 K, from a machine-learned potential, ±0.6 kcal/mol)

reaction	heat of reaction (kcal/mol)
O=CC=CC=CO + O (water) ⇌ O=CC=CC(O)CO	-1.7
O=CC1CC=CCC1C(O)[N+](=O)[O-] ⇌ O=CC=CC(O)[N+](=O)[O-] + C=CC=C (1,3-butadiene)	41.1
C#CCC(O)CC=O + CC (ethane) ⇌ C#CCC(O)CC(C)=O + C (methane)	-10.6
CC(=O)CC(O)C(C)CO ⇌ C=C(C)C(O)CC(C)=O + O (water)	9.1
C=C(C)CC(=O)CC + CO (methanol) ⇌ C=C(C)CC(=O)CCO + C (methane)	-7.5
CC(=O)CC(O)C(C)=NO + O (water) ⇌ CC(=O)CC(O)C(C)=O + NO (hydroxylamine)	10.6